Distorted molecules: calculated positions (Å), relaxed positions (Å), forces (eV/Å, ±0.009) and work on the way back, half of force times distance (eV); atoms in the order of the SMILES, hydrogens last

CC(=O)[C@@H](O)[C@@H](O)CC=O

20
positions, relaxed positions, forces, work
C 1.181 2.310 -0.795 1.187 2.323 -0.816 1.057 1.344 -1.180 0.024
C 0.568 1.218 -1.532 0.542 1.197 -1.560 -0.578 -1.948 -3.694 0.080
O 0.822 0.927 -2.743 0.817 0.941 -2.716 -0.345 1.021 3.200 0.051
C -0.507 0.352 -0.873 -0.514 0.331 -0.873 0.738 0.784 0.495 -0.011
O -1.012 -0.554 -1.759 -1.029 -0.585 -1.799 0.066 -0.647 -2.024 0.050
C 0.080 -0.396 0.312 0.042 -0.427 0.333 -3.293 -0.245 1.686 0.084
O 0.326 0.534 1.343 0.340 0.526 1.335 0.474 -0.080 0.328 0.002
C -1.004 -1.464 0.849 -0.976 -1.441 0.827 2.002 1.811 -1.680 0.067
C -0.475 -2.197 1.990 -0.502 -2.203 2.028 -3.230 -1.659 0.511 0.058
O 0.501 -1.985 2.613 0.528 -1.967 2.620 2.930 0.914 1.095 0.052
H 1.698 2.964 -1.535 1.705 2.965 -1.522 -0.282 -0.427 0.653 0.003
H 1.893 1.919 -0.095 1.891 1.913 -0.093 0.315 -0.142 0.424 0.001
H 0.451 2.882 -0.253 0.450 2.881 -0.243 -0.330 0.137 0.336 0.002
H -1.294 1.033 -0.518 -1.306 0.995 -0.506 0.072 -0.067 0.153 0.002
H -0.534 -0.404 -2.625 -0.544 -0.409 -2.621 -0.509 -0.045 1.172 0.005
H 0.932 -0.936 0.049 0.950 -0.960 0.026 1.611 -0.804 -0.606 0.031
H 0.717 0.024 2.072 0.718 0.027 2.069 -0.161 0.234 -0.289 0.001
H -1.237 -2.148 0.059 -1.231 -2.149 0.038 -0.209 -0.500 -0.483 0.005
H -1.915 -0.954 1.103 -1.908 -0.937 1.102 -0.468 0.263 0.318 0.000
H -1.156 -2.997 2.384 -1.159 -3.019 2.373 0.143 0.056 -0.413 0.001

Sum of the work: 0.508 eV. Energy above the relaxed shape: 0.520 eV

CSc1ccc(Br)o1

13
positions, relaxed positions, forces, work
C -2.495 -0.307 0.210 -2.479 -0.324 0.218 1.464 -0.865 -0.345 0.018
S -1.306 -0.001 1.556 -1.315 0.021 1.544 -0.322 0.044 -0.066 0.002
C 0.134 0.076 0.598 0.127 0.098 0.578 0.444 0.198 -2.151 0.022
C 0.408 -0.027 -0.783 0.401 -0.039 -0.748 -0.189 0.169 2.578 0.045
C 1.830 0.187 -0.863 1.819 0.141 -0.880 -0.272 -0.696 -1.808 0.033
C 2.252 0.383 0.397 2.277 0.371 0.370 2.253 0.275 -1.992 0.053
Br 3.957 0.675 1.018 3.973 0.697 1.032 0.463 0.090 0.212 0.006
O 1.304 0.375 1.259 1.268 0.351 1.282 -2.872 -0.389 2.321 0.083
H -2.494 0.508 -0.510 -2.488 0.488 -0.506 0.051 -0.108 -0.007 0.001
H -2.256 -1.296 -0.248 -2.237 -1.265 -0.270 -0.106 0.885 0.091 0.012
H -3.442 -0.404 0.668 -3.456 -0.400 0.686 -0.997 0.080 0.559 0.012
H -0.336 -0.238 -1.532 -0.303 -0.242 -1.534 0.285 0.015 -0.113 0.005
H 2.425 0.066 -1.776 2.411 0.105 -1.776 -0.204 0.303 0.723 0.007

Sum of the work: 0.300 eV. Energy above the relaxed shape: 0.292 eV